# Calculated bond strengths (gas phase, 298.15 K, ±3 kJ/mol)

## CC(=O)OC(O)CC(=O)Cc1ccc(Cl)cc1

bond,radicals formed,bond dissociation enthalpy (kJ/mol)
C-C,[CH3] + O=[C]OC(O)CC(=O)Cc1ccc(Cl)cc1,398
C-O,C[C]=O + [O]C(O)CC(=O)Cc1ccc(Cl)cc1,425
C-O,CC([O])=O + O=C(C[CH]O)Cc1ccc(Cl)cc1,388
C-O,CC(=O)O[CH]CC(=O)Cc1ccc(Cl)cc1 + [OH],431
C-C,CC(=O)O[CH]O + [CH2]C(=O)Cc1ccc(Cl)cc1,362
C-C,[CH2]C(O)OC(C)=O + O=[C]Cc1ccc(Cl)cc1,364
C-C,CC(=O)OC(O)C[C]=O + [CH2]c1ccc(Cl)cc1,305
C-C,[CH2]C(=O)CC(O)OC(C)=O + Clc1cc[c]cc1,412
C-Cl,CC(=O)OC(O)CC(=O)Cc1cc[c]cc1 + [Cl],407
C-H,[CH2]C(=O)OC(O)CC(=O)Cc1ccc(Cl)cc1 + [H],417
C-H,CC(=O)O[C](O)CC(=O)Cc1ccc(Cl)cc1 + [H],414
O-H,CC(=O)OC([O])CC(=O)Cc1ccc(Cl)cc1 + [H],456
C-H,CC(=O)OC(O)[CH]C(=O)Cc1ccc(Cl)cc1 + [H],405
C-H,CC(=O)OC(O)CC(=O)[CH]c1ccc(Cl)cc1 + [H],353
C-H,CC(=O)OC(O)CC(=O)Cc1[c]cc(Cl)cc1 + [H],475
C-H,CC(=O)OC(O)CC(=O)Cc1c[c]c(Cl)cc1 + [H],479

## COC(CCNC(C)=O)COC(C)=O

bond,radicals formed,bond dissociation enthalpy (kJ/mol)
C-O,[CH3] + CC(=O)NCCC([O])COC(C)=O,353
C-O,C[O] + CC(=O)NCC[CH]COC(C)=O,356
C-C,CO[CH]COC(C)=O + [CH2]CNC(C)=O,366
C-C,[CH2]C(COC(C)=O)OC + [CH2]NC(C)=O,359
C-N,[CH2]CC(COC(C)=O)OC + CC([NH])=O,408
C-N,COC(CC[NH])COC(C)=O + C[C]=O,412
C-C,COC(CCN[C]=O)COC(C)=O + [CH3],372
C-C,CO[CH]CCNC(C)=O + [CH2]OC(C)=O,361
C-O,[CH2]C(CCNC(C)=O)OC + CC([O])=O,374
C-O,COC(C[O])CCNC(C)=O + C[C]=O,421
C-C,COC(CCNC(C)=O)CO[C]=O + [CH3],401
C-H,[CH2]OC(CCNC(C)=O)COC(C)=O + [H],402
C-H,CO[C](CCNC(C)=O)COC(C)=O + [H],396
C-H,COC([CH]CNC(C)=O)COC(C)=O + [H],415
C-H,COC(C[CH]NC(C)=O)COC(C)=O + [H],391
N-H,COC(CC[N]C(C)=O)COC(C)=O + [H],456
C-H,[CH2]C(=O)NCCC(COC(C)=O)OC + [H],411
C-H,COC([CH]OC(C)=O)CCNC(C)=O + [H],416
C-H,[CH2]C(=O)OCC(CCNC(C)=O)OC + [H],412